Bond strengths (computed, isolated molecules, 298.15 K, from a machine-learned potential, ±0.6 kcal/mol)

**COC(=O)COC(=S)CC(F)(F)F**

bond	radicals formed	bond dissociation enthalpy (kcal/mol)
C-O	methyl radical ([CH3]) + [O]C(=O)COC(=S)CC(F)(F)F	90.4
C-O	methoxy radical (C[O]) + O=[C]COC(=S)CC(F)(F)F	100.8
C-C	CO[C]=O + [CH2]OC(=S)CC(F)(F)F	90.5
C-O	[CH2]C(=O)OC + [O]C(=S)CC(F)(F)F	59.2
C-O	COC(=O)C[O] + FC(F)(F)C[C]=S	95.9
C-C	COC(=O)CO[C]=S + [CH2]C(F)(F)F	90.4
C-C	[CH2]C(=S)OCC(=O)OC + F[C](F)F	86.4
C-F	COC(=O)COC(=S)C[C](F)F + fluorine atom ([F])	126.5
C-H	[CH2]OC(=O)COC(=S)CC(F)(F)F + hydrogen atom ([H])	100.1
C-H	COC(=O)[CH]OC(=S)CC(F)(F)F + hydrogen atom ([H])	94.1
C-H	COC(=O)COC(=S)[CH]C(F)(F)F + hydrogen atom ([H])	92.8

**CSCC(CCF)C(F)(F)F**

bond	radicals formed	bond dissociation enthalpy (kcal/mol)
C-S	methyl radical ([CH3]) + FCCC(C[S])C(F)(F)F	74.6
C-S	C[S] + [CH2]C(CCF)C(F)(F)F	72.9
C-C	[CH2]SC + FCC[CH]C(F)(F)F	82.3
C-C	CSC[CH]C(F)(F)F + [CH2]CF	90.0
C-C	[CH2]C(CSC)C(F)(F)F + [CH2]F	92.0
C-F	[CH2]CC(CSC)C(F)(F)F + fluorine atom ([F])	113.5
C-C	CSC[CH]CCF + F[C](F)F	97.0
C-F	CSCC(CCF)[C](F)F + fluorine atom ([F])	127.4
C-H	[CH2]SCC(CCF)C(F)(F)F + hydrogen atom ([H])	94.4
C-H	CS[CH]C(CCF)C(F)(F)F + hydrogen atom ([H])	92.1
C-H	CSC[C](CCF)C(F)(F)F + hydrogen atom ([H])	97.5
C-H	CSCC([CH]CF)C(F)(F)F + hydrogen atom ([H])	100.1
C-H	CSCC(C[CH]F)C(F)(F)F + hydrogen atom ([H])	100.2

**O=C1NC(c2ccc([N+](=O)[O-])cc2)C1Br**

bond	radicals formed	bond dissociation enthalpy (kcal/mol)
C-C	O=C1N[CH]C1Br + O=[N+]([O-])c1cc[c]cc1	102.0
C-Br	O=C1[CH]C(c2ccc([N+](=O)[O-])cc2)N1 + bromine atom ([Br])	68.6
N-H	O=C1[N]C(c2ccc([N+](=O)[O-])cc2)C1Br + hydrogen atom ([H])	109.4
C-H	O=C1N[C](c2ccc([N+](=O)[O-])cc2)C1Br + hydrogen atom ([H])	84.3
C-H	O=C1NC(c2[c]cc([N+](=O)[O-])cc2)C1Br + hydrogen atom ([H])	113.9
C-H	O=C1NC(c2c[c]c([N+](=O)[O-])cc2)C1Br + hydrogen atom ([H])	115.7
C-H	O=C1NC(c2ccc([N+](=O)[O-])cc2)[C]1Br + hydrogen atom ([H])	96.8
C-N	O=C1NC(c2cc[c]cc2)C1Br + O=[N+][O-]	72.9